Calculated tautomeric equilibria (isolated molecules, 298.15 K, machine-learned potential, ±0.5 kcal/mol)

tautomer A: tautomer B; ΔH (A to B) (kcal/mol); ΔG (A to B) (kcal/mol)
- CC(O)=C1CC(C(C)(C)C)CO1: CC(=O)C1CC(C(C)(C)C)CO1; -6.7; -6.8
- C=C(O)C1CC(C(C)(C)C)CO1: CC(=O)C1CC(C(C)(C)C)CO1; -10.5; -11.3
- C=C(O)C1CC(C)CO1: CC(=O)C1CC(C)CO1; -10.6; -11.5
- CC(O)=C1CC(C)CO1: CC(=O)C1CC(C)CO1; -6.6; -6.9
- C=C(O)C1CC(C=O)CO1: CC(=O)C1CC(C=O)CO1; -9.7; -11.2
- CC(=O)C1CC(=CO)CO1: CC(=O)C1CC(C=O)CO1; -8.7; -8.5
- CC(O)=C1CC(=CO)CO1: CC(=O)C1CC(C=O)CO1; -16.1; -16.0
- CC(O)=C1CC(C=O)CO1: CC(=O)C1CC(C=O)CO1; -8.3; -8.0